Relaxed molecules: computed positions (Å); atoms in the order of the SMILES, hydrogens last

C#CCC(=O)/C=C(/O)CC=C:

atom  x (Å)   y (Å)   z (Å)
C1    2.739   -3.013  1.322
C2    1.626   -3.077  0.866
C3    0.273   -3.123  0.321
C4    -0.375  -1.745  0.169
O5    -1.518  -1.587  0.564
C6    0.446   -0.736  -0.493
C7    0.104   0.556   -0.664
O8    0.969   1.349   -1.330
C9    -1.169  1.219   -0.212
C10   -0.905  2.594   0.325
C11   -1.239  3.719   -0.312
H12   3.719   -2.961  1.727
H13   -0.380  -3.721  0.954
H14   0.297   -3.585  -0.668
H15   1.414   -1.046  -0.861
H16   0.656   2.260   -1.272
H17   -1.833  1.287   -1.078
H18   -1.654  0.580   0.519
H19   -0.388  2.654   1.276
H20   -1.023  4.689   0.107
H21   -1.762  3.689   -1.261

Double bonds: C4=O5, C6=C7, C10=C11
Triple bond: C1#C2

Angles: C1–C2–C3 179°, C2–C3–C4 114°, C3–C4–O5 119°, C3–C4–C6 115°, O5–C4–C6 126°, C4–C6–C7 125°, C6–C7–O8 118°, C6–C7–C9 127°, O8–C7–C9 116°, C7–C9–C10 111°, C9–C10–C11 124°

C6=C7 E: C4 and O8 on opposite sides

CN=C=O:

atom  x (Å)   y (Å)   z (Å)
C1    0.040   -0.036  -0.903
N2    0.427   -0.263  0.467
C3    -0.002  0.020   1.552
O4    -0.311  0.227   2.664
H5    0.766   -0.513  -1.552
H6    0.020   1.029   -1.125
H7    -0.941  -0.463  -1.102

Double bonds: N2=C3, C3=O4

Angles: C1–N2–C3 137°, N2–C3–O4 173°

C[S@](=O)[C@H]1N[C@@H]1S(C)(=O)=O:

atom  x (Å)   y (Å)   z (Å)
C1    -3.233  0.677   -0.632
S2    -2.014  -0.494  -1.235
O3    -2.160  -1.722  -0.410
C4    -0.598  0.348   -0.498
N5    -0.292  -0.034  0.869
C6    0.555   -0.526  -0.222
S7    2.169   0.200   -0.301
C8    2.881   -0.264  1.242
O9    2.011   1.624   -0.309
O10   2.869   -0.461  -1.361
H11   -3.065  1.642   -1.109
H12   -4.207  0.286   -0.913
H13   -3.148  0.750   0.450
H14   -0.445  1.382   -0.772
H15   -0.918  -0.805  1.119
H16   0.512   -1.573  -0.496
H17   2.929   -1.348  1.297
H18   3.882   0.162   1.249
H19   2.274   0.154   2.039

Double bonds: S2=O3, S7=O9, S7=O10

Angles: C1–S2–O3 107°, C1–S2–C4 95°, O3–S2–C4 104°, S2–C4–N5 115°, S2–C4–C6 114°, N5–C4–C6 60°, C4–N5–C6 61°, C4–C6–N5 59°, C4–C6–S7 117°, N5–C6–S7 115°, C6–S7–C8 103°, C6–S7–O9 108°, C6–S7–O10 107°, C8–S7–O9 108°, C8–S7–O10 109°, O9–S7–O10 121°

COc1cccc(-c2ccncc2)c1:

atom  x (Å)   y (Å)   z (Å)
C1    0.126   3.143   -2.014
O2    1.345   2.427   -2.010
C3    1.381   1.270   -1.298
C4    2.592   0.578   -1.330
C5    2.716   -0.617  -0.642
C6    1.643   -1.137  0.078
C7    0.436   -0.446  0.115
C8    -0.710  -0.982  0.880
C9    -1.001  -2.345  0.890
C10   -2.086  -2.803  1.626
N11   -2.888  -2.013  2.344
C12   -2.605  -0.709  2.331
C13   -1.546  -0.152  1.625
C14   0.306   0.766   -0.575
H15   -0.154  3.451   -1.005
H16   -0.679  2.548   -2.449
H17   0.298   4.023   -2.625
H18   3.412   0.991   -1.899
H19   3.657   -1.148  -0.664
H20   1.752   -2.061  0.628
H21   -0.405  -3.041  0.315
H22   -2.327  -3.858  1.636
H23   -3.254  -0.076  2.921
H24   -1.362  0.912   1.679
H25   -0.643  1.280   -0.557

Aromatic bonds: C3:C4, C3:C14, C4:C5, C5:C6, C6:C7, C7:C14, C8:C9, C8:C13, C9:C10, C10:N11, N11:C12, C12:C13

Angles: C1–O2–C3 117°, O2–C3–C4 116°, O2–C3–C14 124°, C4–C3–C14 120°, C3–C4–C5 120°, C4–C5–C6 121°, C5–C6–C7 120°, C6–C7–C8 120°, C6–C7–C14 120°, C8–C7–C14 120°, C7–C8–C9 121°, C7–C8–C13 122°, C9–C8–C13 117°, C8–C9–C10 119°, C9–C10–N11 124°, C10–N11–C12 116°, N11–C12–C13 124°, C8–C13–C12 119°, C3–C14–C7 120°

COc1ccc(C[C@H](O)[C@H](O)NC(C)=O)cc1:

atom  x (Å)   y (Å)   z (Å)
C1    -0.830  2.151   3.931
O2    0.048   2.429   2.858
C3    -0.306  1.952   1.636
C4    -1.464  1.224   1.376
C5    -1.721  0.778   0.078
C6    -0.836  1.030   -0.965
C7    -1.067  0.462   -2.340
C8    -0.841  -1.040  -2.484
O9    -1.812  -1.716  -1.701
C10   0.549   -1.535  -2.119
O11   0.601   -2.884  -2.536
N12   0.790   -1.425  -0.701
C13   1.981   -1.808  -0.192
C14   2.175   -1.558  1.279
O15   2.847   -2.303  -0.907
C16   0.311   1.778   -0.685
C17   0.579   2.237   0.593
H18   -1.814  2.592   3.761
H19   -0.937  1.076   4.086
H20   -0.379  2.599   4.810
H21   -2.173  1.003   2.159
H22   -2.615  0.201   -0.113
H23   -0.416  0.968   -3.056
H24   -2.095  0.650   -2.654
H25   -0.971  -1.296  -3.541
H26   -1.620  -2.656  -1.782
H27   1.314   -0.959  -2.648
H28   1.481   -3.191  -2.284
H29   0.048   -1.111  -0.100
H30   2.433   -0.510  1.428
H31   2.987   -2.180  1.643
H32   1.266   -1.763  1.841
H33   1.015   1.991   -1.479
H34   1.467   2.812   0.810

Double bond: C13=O15
Aromatic bonds: C3:C4, C3:C17, C4:C5, C5:C6, C6:C16, C16:C17

Angles: C1–O2–C3 117°, O2–C3–C4 125°, O2–C3–C17 116°, C4–C3–C17 120°, C3–C4–C5 120°, C4–C5–C6 121°, C5–C6–C7 121°, C5–C6–C16 118°, C7–C6–C16 121°, C6–C7–C8 116°, C7–C8–O9 108°, C7–C8–C10 116°, O9–C8–C10 110°, C8–C10–O11 106°, C8–C10–N12 111°, O11–C10–N12 111°, C10–N12–C13 120°, N12–C13–C14 116°, N12–C13–O15 121°, C14–C13–O15 123°, C6–C16–C17 121°, C3–C17–C16 120°

C8 [C@H]: H25, O9, C10 anticlockwise seen from C7
C10 [C@H]: H27, O11, N12 anticlockwise seen from C8

CS(=O)(=O)[C@H](O)/C=C\Cc1ccccc1:

atom  x (Å)   y (Å)   z (Å)
C1    3.033   -0.166  1.640
S2    1.697   -1.267  1.981
O3    2.142   -2.231  2.952
O4    0.508   -0.501  2.226
C5    1.468   -2.206  0.444
O6    2.524   -3.118  0.328
C7    1.447   -1.338  -0.769
C8    0.372   -0.754  -1.303
C9    -1.045  -0.817  -0.809
C10   -1.669  0.559   -0.784
C11   -2.397  1.027   -1.877
C12   -2.940  2.308   -1.873
C13   -2.759  3.135   -0.771
C14   -2.033  2.675   0.323
C15   -1.490  1.396   0.318
H16   3.272   0.311   2.587
H17   3.878   -0.750  1.283
H18   2.709   0.565   0.907
H19   0.506   -2.698  0.625
H20   2.609   -3.569  1.177
H21   2.416   -1.213  -1.234
H22   0.523   -0.161  -2.199
H23   -1.621  -1.451  -1.488
H24   -1.093  -1.256  0.184
H25   -2.546  0.382   -2.734
H26   -3.507  2.655   -2.725
H27   -3.183  4.130   -0.763
H28   -1.894  3.312   1.186
H29   -0.927  1.036   1.168

Double bonds: S2=O3, S2=O4, C7=C8
Aromatic bonds: C10:C11, C10:C15, C11:C12, C12:C13, C13:C14, C14:C15

Angles: C1–S2–O3 108°, C1–S2–O4 109°, C1–S2–C5 105°, O3–S2–O4 120°, O3–S2–C5 105°, O4–S2–C5 108°, S2–C5–O6 108°, S2–C5–C7 113°, O6–C5–C7 109°, C5–C7–C8 126°, C7–C8–C9 128°, C8–C9–C10 111°, C9–C10–C11 121°, C9–C10–C15 120°, C11–C10–C15 119°, C10–C11–C12 121°, C11–C12–C13 120°, C12–C13–C14 120°, C13–C14–C15 120°, C10–C15–C14 120°

C5 [C@H]: H19, O6, C7 anticlockwise seen from S2
C7=C8 Z: C5 and C9 on the same side

C#CCC/N=C(\CCC(=O)O)OC:

atom  x (Å)   y (Å)   z (Å)
C1    -0.812  0.452   4.684
C2    -0.821  0.708   3.505
C3    -0.787  1.005   2.076
C4    0.599   0.744   1.485
N5    0.614   1.181   0.106
C6    0.877   0.391   -0.843
C7    1.267   -1.064  -0.843
C8    0.319   -1.917  -1.674
C9    -1.052  -2.002  -1.063
O10   -1.354  -1.623  0.039
O11   -1.934  -2.582  -1.899
O12   0.846   0.837   -2.124
C13   0.494   2.208   -2.291
H14   -0.820  0.232   5.721
H15   -1.515  0.386   1.553
H16   -1.052  2.048   1.906
H17   0.847   -0.310  1.628
H18   1.332   1.336   2.035
H19   1.311   -1.443  0.173
H20   2.266   -1.134  -1.273
H21   0.694   -2.938  -1.757
H22   0.224   -1.533  -2.687
H23   -2.775  -2.619  -1.426
H24   1.208   2.850   -1.781
H25   0.516   2.381   -3.362
H26   -0.496  2.402   -1.887

Double bonds: N5=C6, C9=O10
Triple bond: C1#C2

Angles: C1–C2–C3 178°, C2–C3–C4 111°, C3–C4–N5 109°, C4–N5–C6 122°, N5–C6–C7 131°, N5–C6–O12 120°, C7–C6–O12 109°, C6–C7–C8 112°, C7–C8–C9 112°, C8–C9–O10 126°, C8–C9–O11 112°, O10–C9–O11 123°, C6–O12–C13 116°

N5=C6 E: C4 and O12 on opposite sides

CCN[C@H](C(=O)O)[S@@](C)=O:

atom  x (Å)   y (Å)   z (Å)
C1    -1.434  2.507   0.075
C2    0.028   2.084   0.061
N3    0.272   0.732   0.561
C4    -0.211  -0.323  -0.268
C5    -0.910  -1.418  0.540
O6    -1.222  -1.235  1.687
O7    -1.151  -2.552  -0.101
S8    1.193   -1.019  -1.237
C9    2.088   -1.751  0.131
O10   0.593   -2.149  -2.028
H11   -1.542  3.522   -0.306
H12   -2.050  1.853   -0.543
H13   -1.830  2.479   1.089
H14   0.435   2.144   -0.949
H15   0.618   2.765   0.674
H16   -0.112  0.598   1.490
H17   -0.901  -0.004  -1.058
H18   -0.659  -2.564  -0.962
H19   1.494   -2.556  0.562
H20   2.287   -0.966  0.856
H21   3.016   -2.143  -0.275

Double bonds: C5=O6, S8=O10

Angles: C1–C2–N3 114°, C2–N3–C4 115°, N3–C4–C5 112°, N3–C4–S8 109°, C5–C4–S8 111°, C4–C5–O6 121°, C4–C5–O7 116°, O6–C5–O7 123°, C4–S8–C9 98°, C4–S8–O10 105°, C9–S8–O10 107°

C4 [C@H]: H17, C5, S8 anticlockwise seen from N3